Geometry, computed (gas phase, Å, at the energy minimum):

**NN[C@@]12CCc3c[nH]nc3[C@H]1CS[C@@H](S(N)(=O)=O)C2, C10H17N5O2S2**

Rotational constants (GHz): 0.664, 0.236, 0.206

36
NN[C@@]12CCc3c[nH]nc3[C@H]1CS[C@@H](S(N)(=O)=O)C2 C10H17N5O2S2
N -0.498 0.562 -0.878
H 0.745 0.917 2.837
H 4.683 1.774 0.758
N 3.925 1.197 0.444
C -0.131 -0.672 -0.157
H 0.049 -2.115 -1.778
H -1.104 -2.322 0.781
H -2.995 -1.346 1.734
C 0.067 0.683 2.017
N -1.097 0.403 -2.163
H -2.083 0.220 -2.017
C -1.399 -1.378 0.317
H 2.549 -1.720 -2.126
S -1.379 -0.059 2.800
H -0.699 -0.384 -2.664
C 2.057 0.230 0.550
S -3.389 0.597 0.655
N 2.861 1.027 1.248
H -2.024 -1.620 -0.543
C 1.885 -0.965 -1.704
H 0.925 -1.210 1.604
C 2.603 -0.109 -0.706
H 1.046 -2.452 -0.382
H 4.593 0.590 -1.479
C 0.742 -0.281 1.054
H 1.541 -0.352 -2.541
O -4.454 0.774 1.591
H -0.213 1.614 1.530
C 0.690 -1.645 -1.028
C 3.817 0.541 -0.735
H -1.954 2.083 -0.155
N -2.564 2.000 0.649
O -3.691 0.156 -0.679
C -2.260 -0.638 1.345
H 0.336 1.120 -1.016
H -3.179 2.778 0.837

**NN[C@@]12COCC[C@@H]1[C@@H](C(F)F)CCCO2, C10H18F2N2O2**

Rotational constants (GHz): 0.756, 0.454, 0.337

34
NN[C@@]12COCC[C@@H]1[C@@H](C(F)F)CCCO2 C10H18F2N2O2
C -0.858 -1.442 -1.292
H 2.156 0.246 2.524
C 0.085 -0.216 2.759
H 1.329 -1.065 0.479
C 2.739 0.410 0.044
C 0.240 0.628 -0.345
H -0.020 1.594 0.101
C 1.361 0.026 0.536
H -0.083 -2.096 -0.878
C -1.260 -0.115 2.071
H 0.007 0.229 3.754
H 0.305 -1.276 2.897
F 3.695 -0.192 0.805
H -1.787 -2.006 -1.328
H 1.526 1.477 -1.890
H 2.940 0.136 -0.989
C 0.601 0.906 -1.816
O -0.541 -1.067 -2.608
H -2.047 -0.502 2.718
N -3.409 -0.011 -0.713
H -0.191 1.519 -2.242
O -1.276 -0.916 0.898
H 0.882 -0.135 -3.686
N -2.122 0.588 -0.759
H -1.511 0.925 1.840
F 2.935 1.756 0.161
C 1.222 0.457 2.004
C 0.687 -0.365 -2.641
H 1.489 -1.025 -2.281
H -3.421 -0.741 -0.007
C -1.026 -0.253 -0.342
H 1.089 1.541 2.028
H -3.582 -0.437 -1.612
H -2.156 1.421 -0.188

**NN[C@@]12COCC[C@@H]1[C@H](C(F)F)CCCO2, C10H18F2N2O2**

Rotational constants (GHz): 0.696, 0.451, 0.395

34
NN[C@@]12COCC[C@@H]1[C@H](C(F)F)CCCO2 C10H18F2N2O2
H 0.869 -2.494 1.703
H -1.118 -0.577 1.078
H -3.947 -0.251 -0.492
H 2.321 -2.089 -0.889
C 0.435 -1.394 -0.151
H 1.531 1.829 -2.374
C 0.356 -2.607 0.747
C 0.601 0.522 1.582
F 0.876 -3.700 0.126
C -1.331 2.063 0.118
C -0.255 -0.197 0.528
N -3.008 -0.391 -0.152
H 3.101 0.101 -1.825
H -1.835 -0.496 -1.816
H 1.579 0.804 1.201
C 1.269 1.166 -1.550
H 0.538 2.341 2.747
C 2.041 -0.134 -1.701
C -0.093 1.784 2.058
C 1.887 -1.144 -0.565
H 0.771 -0.145 2.432
O -0.346 2.636 0.958
H 1.706 -0.593 -2.634
N -2.119 0.171 -1.109
H -1.527 2.767 -0.687
C -0.906 0.740 -0.515
H -2.251 1.887 0.685
O -0.129 0.946 -1.679
H -2.855 -1.386 -0.035
H 1.498 1.695 -0.626
H -1.036 1.542 2.564
H 2.464 -0.824 0.304
F -0.950 -2.910 1.014
H -0.137 -1.665 -1.044

**NN[C@@]12COCC[C@H]1[C@@H](C(F)F)CCCO2, C10H18F2N2O2**

Rotational constants (GHz): 0.665, 0.480, 0.393

34
NN[C@@]12COCC[C@H]1[C@@H](C(F)F)CCCO2 C10H18F2N2O2
C -0.550 -0.885 2.004
H -2.960 -0.712 1.123
H 0.302 1.599 1.693
C 0.904 -1.664 -1.904
C -2.515 0.235 1.455
H 1.132 2.336 -0.743
C -0.059 0.683 -1.553
H 1.689 0.109 2.976
H 0.104 -1.105 2.845
O -1.566 -0.026 2.477
F 0.896 2.478 -2.721
H 1.334 0.083 -3.067
H 2.765 0.334 1.781
H -1.533 1.937 0.619
H -0.040 -1.935 -2.384
H -0.983 -1.832 1.660
H 1.691 -2.174 -2.460
N 0.970 0.960 1.282
C 0.384 2.131 -1.503
F -0.677 2.966 -1.299
H 2.016 0.112 -1.453
H -3.295 0.841 1.912
N 1.988 0.767 2.261
C 0.914 -2.166 -0.444
H -1.166 -0.823 -0.583
C 1.130 -0.163 -2.027
H -0.047 -2.613 -0.178
C -1.870 0.957 0.288
C 0.255 -0.244 0.865
C -0.710 0.124 -0.273
H -2.608 1.130 -0.498
O 1.270 -1.160 0.490
H -0.837 0.652 -2.325
H 1.671 -2.935 -0.315